# Acidities, computed (isolated molecules, 298.15 K, machine-learned potential, ±1.8 kJ/mol)

## Cc1cc(N)n[nH]1

| ion formed | atom | deprotonation enthalpy (kJ/mol) |
| --- | --- | --- |
| Cc1cc(N)n[n-]1 | N | 1491.9 |
| Cc1cc([NH-])n[nH]1 | N | 1573.1 |

## Cc1cc(O)n[nH]1

| ion formed | atom | deprotonation enthalpy (kJ/mol) |
| --- | --- | --- |
| Cc1cc([O-])n[nH]1 | O | 1497.4 |

## Cc1cc(S)n[nH]1

| ion formed | atom | deprotonation enthalpy (kJ/mol) |
| --- | --- | --- |
| Cc1cc([S-])n[nH]1 | S | 1449.2 |
| Cc1cc(S)n[n-]1 | N | 1456.7 |

## Fc1cc(Br)n[nH]1

| ion formed | atom | deprotonation enthalpy (kJ/mol) |
| --- | --- | --- |
| Fc1cc(Br)n[n-]1 | N | 1396.3 |

## Fc1cc(Cl)[nH]n1

| ion formed | atom | deprotonation enthalpy (kJ/mol) |
| --- | --- | --- |
| Fc1cc(Cl)[n-]n1 | N | 1410.1 |

## N#Cc1cc(F)[nH]n1

| ion formed | atom | deprotonation enthalpy (kJ/mol) |
| --- | --- | --- |
| N#Cc1cc(F)[n-]n1 | N | 1360.7 |

## N#Cc1cc(S)n[nH]1

| ion formed | atom | deprotonation enthalpy (kJ/mol) |
| --- | --- | --- |
| N#Cc1cc(S)n[n-]1 | N | 1373.3 |
| N#Cc1cc([S-])n[nH]1 | S | 1390.0 |

## NCc1cc(F)[nH]n1

| ion formed | atom | deprotonation enthalpy (kJ/mol) |
| --- | --- | --- |
| NCc1cc(F)[n-]n1 | N | 1430.4 |
| [NH-]Cc1cc(F)[nH]n1 | N | 1639.9 |

## NCc1cc(S)n[nH]1

| ion formed | atom | deprotonation enthalpy (kJ/mol) |
| --- | --- | --- |
| NCc1cc(S)n[n-]1 | N | 1444.7 |
| NCc1cc([S-])n[nH]1 | S | 1445.9 |
| [NH-]Cc1cc(S)n[nH]1 | N | 1577.5 |

## Nc1cc(Br)n[nH]1

| ion formed | atom | deprotonation enthalpy (kJ/mol) |
| --- | --- | --- |
| Nc1cc(Br)n[n-]1 | N | 1433.8 |
| [NH-]c1cc(Br)n[nH]1 | N | 1473.4 |

## Nc1cc(F)n[nH]1

| ion formed | atom | deprotonation enthalpy (kJ/mol) |
| --- | --- | --- |
| Nc1cc(F)n[n-]1 | N | 1451.9 |
| [NH-]c1cc(F)n[nH]1 | N | 1482.7 |